Enthalpies of isomers, calculated (isolated molecules, 298.15 K):

C7H10N2O (±0.8 kJ/mol):

isomer	enthalpy above the lowest of these (kJ/mol)
C#CCC/N=C/NC(C)=O	0.0
C#CCC/N=C\NC(C)=O	12.1

C9H19NSi (±2 kJ/mol):

isomer	enthalpy above the lowest of these (kJ/mol)
C[Si](C)(C)C1=CCC[C@H]1CN	0.0
CC(C)/N=C/C=C/[Si](C)(C)C	31.4
C=C[C@H](N/C=C\C)[Si](C)(C)C	85.4

C3H8BO3P (±0.8 kJ/mol):

isomer	enthalpy above the lowest of these (kJ/mol)
OB(O)C[P@H][C@H]1CO1	0.0
OB(O)C[P@H][C@@H]1CO1	4.1

C8H12O (±0.8 kJ/mol):

isomer	enthalpy above the lowest of these (kJ/mol)
O=C[C@H]1C[C@H]1C1CCC1	4.0
O=C[C@H]1C[C@@H]1C1CCC1	0.0

C10H12O (±2 kJ/mol):

isomer	enthalpy above the lowest of these (kJ/mol)
CC(=O)Cc1cccc(C)c1	6.0
C#C[C@H]1CCC=C[C@@H]1[C@@H]1CO1	340.8
C=C(O)CCc1ccccc1	62.4
C[C@H](CC=O)c1ccccc1	41.2
C#C[C@H](/C=C/C1CC1)OC=C	445.0
CC#C[C@H]1C[C@H]1/C=C/[C@@H]1CO1	428.2
C/C=C/c1cccc(OC)c1	102.2
OCC/C=C/c1ccccc1	80.0
C[C@H](c1ccccc1)[C@H]1CO1	133.8
O[C@H]1CCCc2ccccc21	0.0
c1ccc(C[C@H]2CCO2)cc1	125.5
C=Cc1cccc(COC)c1	127.3

C6H10F3N (±0.8 kJ/mol):

isomer	enthalpy above the lowest of these (kJ/mol)
CN(C)[C@H]1C[C@@H]1C(F)(F)F	0.0
CN(C)[C@H]1C[C@H]1C(F)(F)F	12.7